Enthalpies of isomers, calculated (isolated molecules, 298.15 K, ±0.9 kJ/mol)

C11H9ClO:

isomer	ΔH relative to the lowest isomer listed (kJ/mol)
O=C/C=C/C=C/c1ccc(Cl)cc1	0
O=C/C=C\C=C\c1ccc(Cl)cc1	11
O=C/C=C/C=C\c1ccc(Cl)cc1	18
O=C/C=C\C=C/c1ccc(Cl)cc1	23

C9H16FN:

isomer	ΔH relative to the lowest isomer listed (kJ/mol)
F[C@]12CCCC[C@@H]1CCNC2	0
F[C@]12CCCC[C@H]1CCNC2	0